Interaction energies (calculated, gas phase, molecules kept rigid in the shapes that they have in contact, zero with the same shapes far apart, from a machine-learned potential, ±0.004 eV)

CC(=O)/C=C/S and tetrahydrofuran, C1CCOC1, S···O

distance (Å): energy (eV)
- 2.96: -0.153
- 3.16: -0.253
- 3.36: -0.276
- 3.56: -0.263
- 3.76: -0.236
- 4.06: -0.190
- 4.36: -0.149
- 4.86: -0.101
- 5.36: -0.070
- 6.36: -0.037
- 7.36: -0.022
- 9.36: -0.010

CSSCS and hydrogen cyanide, C#N, S···C

- 3.10: -0.147
- 3.30: -0.200
- 3.50: -0.212
- 3.70: -0.204
- 3.90: -0.187
- 4.20: -0.159
- 4.50: -0.132
- 5.00: -0.096
- 5.50: -0.068
- 6.50: -0.035
- 7.50: -0.018
- 9.50: -0.006

methanol, CO and nitromethane, C[N+](=O)[O-], O···N

- 2.53: -0.109
- 2.73: -0.225
- 2.93: -0.251
- 3.13: -0.237
- 3.33: -0.208
- 3.63: -0.162
- 3.93: -0.122
- 4.43: -0.078
- 4.93: -0.051
- 5.93: -0.025
- 6.93: -0.015
- 8.93: -0.006